Isomers, computed (isolated molecules, 298.15 K):

C8H9NO (±0.8 kJ/mol)

isomer	enthalpy above the lowest of these (kJ/mol)
CO/N=C\c1ccccc1	9
CO/N=C/c1ccccc1	0

C5H11NOS (±1.5 kJ/mol)

isomer	enthalpy above the lowest of these (kJ/mol)
CSN1CC[C@@H](O)C1	0
CN(C)C[C@@H](S)C=O	8

C13H12N4O4 (±4 kJ/mol)

isomer	enthalpy above the lowest of these (kJ/mol)
O=C(O[C@@H]1OCC[C@H]1/N=C/c1ncon1)c1cccnc1	0
O=C(O[C@@H]1CNc2cccc(O)c21)c1nnccc1NO	34

C9H9NO3 (±1 kJ/mol)

isomer	enthalpy above the lowest of these (kJ/mol)
O=[N+]([O-])[C@@H](c1ccccc1)[C@@H]1CO1	0
O=[N+]([O-])[C@@H](c1ccccc1)[C@H]1CO1	2

C6H12O3S (±1.9 kJ/mol)

isomer	enthalpy above the lowest of these (kJ/mol)
COCCC(=S)OCCO	123
CSC[C@@H](O)COC(C)=O	0
CS(=O)(=O)CCCCC=O	63
CS(=O)(=O)C/C=C/CCO	102
CSCCCCC(=O)OO	223
OCCCC(=S)OCCO	82
COC/C=C/CS(C)(=O)=O	156
O=C(CCCO)SCCO	34
C=CC[C@@H](O)CS(C)(=O)=O	98
CC/C=C/COS(C)(=O)=O	94
COC(=O)C[C@@H](O)CSC	4
COCOC(=S)CCCO	116

C4H6ClNO (±0.7 kJ/mol)

isomer	enthalpy above the lowest of these (kJ/mol)
NC(=O)/C=C/CCl	0
NC(=O)/C=C\CCl	6